Computed reaction energies (isolated molecules, 298.15 K, machine-learned potential, ±3 kJ/mol)

| reaction | type | ΔH (kJ/mol) | Gibbs energy of reaction (kJ/mol) |
| --- | --- | --- | --- |
| NC(=O)CNC(=O)C(N)S + chlorine, ClCl -> NC(=O)C(Cl)NC(=O)C(N)S + hydrogen chloride, Cl | chlorination of a saturated carbon | -116 | -115 |
| NC(=O)CNC(=O)C(N)[N+](=O)[O-] + chlorine, ClCl -> NC(=O)CNC(=O)C(N)(Cl)[N+](=O)[O-] + hydrogen chloride, Cl | chlorination of a saturated carbon | -109 | -109 |
| NC(=O)CNC(=O)C(N)c1ccccc1 + water, O -> NC(C(=O)O)c1ccccc1 + NCC(N)=O | hydrolysis of the C(=O)-N bond | 40 | 28 |
| NC(Br)C(=O)NCBr + ammonia, N -> NC(N)C(=O)NCBr + hydrogen bromide, Br | exchange of bromine for amino | 3 | 7 |
| NC(Br)C(=O)NCC(=O)O + chlorine, ClCl -> NC(Cl)(Br)C(=O)NCC(=O)O + hydrogen chloride, Cl | chlorination of a saturated carbon | -108 | -104 |
| NC(Br)C(=O)NCC1CC1 + water, O -> NC(Br)C(=O)O + aminomethylcyclopropane, NCC1CC1 | hydrolysis of the C(=O)-N bond | 37 | 29 |